Bond dissociation enthalpy by substituent (computed, gas phase, 298.15 K, from a machine-learned potential, ±1.8 kJ/mol)

substituent	molecule	product	bond dissociation enthalpy (kJ/mol)
dihydroxyboryl	NC(O)CB(O)O	N[C](O)CB(O)O + [H]	396.0
hydroxy	NC(O)CO	N[C](O)CO + [H]	395.0
chloromethyl	NC(O)CCCl	N[C](O)CCCl + [H]	394.3
amino	NCC(N)O	NC[C](N)O + [H]	389.0
2-thienyl	NC(O)Cc1cccs1	N[C](O)Cc1cccs1 + [H]	393.0
trimethylsilyl	C[Si](C)(C)CC(N)O	C[Si](C)(C)C[C](N)O + [H]	391.6
methylsulfonyl	CS(=O)(=O)CC(N)O	CS(=O)(=O)C[C](N)O + [H]	380.8
4-pyridyl	NC(O)Cc1ccncc1	N[C](O)Cc1ccncc1 + [H]	394.4
fluoromethyl	NC(O)CCF	N[C](O)CCF + [H]	391.9
propargyl	C#CCCC(N)O	C#CCC[C](N)O + [H]	391.9
acetoxy	CC(=O)OCC(N)O	CC(=O)OC[C](N)O + [H]	381.8
difluoromethyl	NC(O)CC(F)F	N[C](O)CC(F)F + [H]	392.4
tert-butyl	CC(C)(C)CC(N)O	CC(C)(C)C[C](N)O + [H]	390.5
2-hydroxyethyl	NC(O)CCCO	N[C](O)CCCO + [H]	386.0
trifluoromethyl	NC(O)CC(F)(F)F	N[C](O)CC(F)(F)F + [H]	392.8
methoxycarbonyl	COC(=O)CC(N)O	COC(=O)C[C](N)O + [H]	393.4
cyano	N#CCC(N)O	N#CC[C](N)O + [H]	396.5
ethynyl	C#CCC(N)O	C#CC[C](N)O + [H]	396.1
4-methoxyphenyl	COc1ccc(CC(N)O)cc1	COc1ccc(C[C](N)O)cc1 + [H]	393.7
2-oxopropyl	CC(=O)CCC(N)O	CC(=O)CC[C](N)O + [H]	389.4
methylthio	CSCC(N)O	CSC[C](N)O + [H]	387.1
isopropyl	CC(C)CC(N)O	CC(C)C[C](N)O + [H]	391.9
cyanomethyl	N#CCCC(N)O	N#CCC[C](N)O + [H]	395.2
methyl	CCC(N)O	CC[C](N)O + [H]	392.4
4-cyanophenyl	N#Cc1ccc(CC(N)O)cc1	N#Cc1ccc(C[C](N)O)cc1 + [H]	393.6
2-furyl	NC(O)Cc1ccco1	N[C](O)Cc1ccco1 + [H]	395.2
carboxy	NC(O)CC(=O)O	N[C](O)CC(=O)O + [H]	390.9
benzyl	NC(O)CCc1ccccc1	N[C](O)CCc1ccccc1 + [H]	393.7
4-aminophenyl	Nc1ccc(CC(N)O)cc1	N[C](O)Cc1ccc(N)cc1 + [H]	393.5
cyclopropyl	NC(O)CC1CC1	N[C](O)CC1CC1 + [H]	392.8
methoxy	COCC(N)O	COC[C](N)O + [H]	395.0
4-methylphenyl	Cc1ccc(CC(N)O)cc1	Cc1ccc(C[C](N)O)cc1 + [H]	395.6
methoxymethyl	COCCC(N)O	COCC[C](N)O + [H]	391.0
aminomethyl	NCCC(N)O	NCC[C](N)O + [H]	389.0
hydroxymethyl	NC(O)CCO	N[C](O)CCO + [H]	390.2
nitro	NC(O)C[N+](=O)[O-]	N[C](O)C[N+](=O)[O-] + [H]	388.4
fluoro	NC(O)CF	N[C](O)CF + [H]	395.4
H	CC(N)O	C[C](N)O + [H]	392.2
vinyl	C=CCC(N)O	C=CC[C](N)O + [H]	393.6
4-(trifluoromethyl)phenyl	NC(O)Cc1ccc(C(F)(F)F)cc1	N[C](O)Cc1ccc(C(F)(F)F)cc1 + [H]	392.7